Calculated positions (Å), a relaxed molecule. Atoms in the order of the SMILES, hydrogens last

# C=CCC/N=C(\CP(C)C)OC

Bonds of each atom but hydrogen, with their lengths:
C1: C2 1.332, H13 1.080, H14 1.082
C2: C1 1.332, C3 1.497, H15 1.086
C3: C2 1.497, C4 1.532, H16 1.091, H17 1.091
C4: C3 1.532, N5 1.449, H18 1.090, H19 1.095
N5: C4 1.449, C6 1.266
C6: N5 1.266, C7 1.501, O11 1.355
C7: C6 1.501, P8 1.857, H20 1.089, H21 1.089
P8: C7 1.857, C9 1.834, C10 1.836
C9: P8 1.834, H22 1.089, H23 1.091, H24 1.089
C10: P8 1.836, H25 1.090, H26 1.089, H27 1.090
O11: C6 1.355, C12 1.425
C12: O11 1.425, H28 1.084, H29 1.089, H30 1.088

Angles: C1–C2–C3 125°, C2–C3–C4 112°, C3–C4–N5 110°, C4–N5–C6 120°, N5–C6–C7 130°, N5–C6–O11 120°, C7–C6–O11 110°, C6–C7–P8 112°, C7–P8–C9 99°, C7–P8–C10 98°, C9–P8–C10 99°, C6–O11–C12 115°

N5=C6 E: C4 and O11 on opposite sides

atom x y z
C1 -0.414 -2.178 -2.778
C2 -0.704 -2.543 -1.530
C3 0.305 -2.999 -0.523
C4 0.556 -1.950 0.565
N5 1.294 -0.830 0.018
C6 0.704 0.269 -0.200
C7 -0.718 0.667 0.069
P8 -0.985 1.100 1.855
C9 0.032 2.624 1.945
C10 -2.646 1.863 1.681
O11 1.386 1.319 -0.719
C12 2.769 1.086 -0.969
H13 -1.179 -1.836 -3.459
H14 0.603 -2.218 -3.146
H15 -1.734 -2.489 -1.190
H16 1.252 -3.217 -1.019
H17 -0.042 -3.915 -0.042
H18 1.172 -2.398 1.345
H19 -0.391 -1.663 1.034
H20 -0.968 1.520 -0.561
H21 -1.388 -0.156 -0.177
H22 1.089 2.364 1.901
H23 -0.194 3.313 1.130
H24 -0.156 3.117 2.898
H25 -2.661 2.632 0.908
H26 -3.378 1.095 1.436
H27 -2.937 2.309 2.632
H28 3.153 2.022 -1.358
H29 2.897 0.284 -1.694
H30 3.283 0.807 -0.051